# Computed electron affinities of radicals (gas phase, 298.15 K, machine-learned potential, ±0.02 eV)

radical	anion	electron affinity (eV)
COCC[CH]C#N	COCC[CH-]C#N	1.479
CC(=O)C1CC(C[NH])C(=O)O1	CC(=O)C1CC(C[NH-])C(=O)O1	1.648
[CH2]C(=O)NC1CCC(=O)C(C=C)C1	C=CC1CC(NC([CH2-])=O)CCC1=O	1.832
COC(=O)[CH]CCCCC=O	COC(=O)[CH-]CCCCC=O	1.837
CC(=O)[C]1CC(CN)C(=O)O1	CC(=O)[C-]1CC(CN)C(=O)O1	1.846
COC(=O)CCCC[CH]C=O	COC(=O)CCCC[CH-]C=O	1.917
C=CC1CC(NC(C)=O)C[CH]C1=O	C=CC1CC(NC(C)=O)C[CH-]C1=O	2.039
C=C[C]1CC(NC(C)=O)CCC1=O	C=C[C-]1CC(NC(C)=O)CCC1=O	2.047
CC(=O)C1C[C](CN)C(=O)O1	CC(=O)C1C[C-](CN)C(=O)O1	2.138
O=C(O)[C]1CC1C(F)F	O=C(O)[C-]1CC1C(F)F	2.300
[CH2]C(=O)C1CC(CN)C(=O)O1	[CH2-]C(=O)C1CC(CN)C(=O)O1	2.415
O=C[CH]C([SiH3])Cc1ccc([N+](=O)[O-])cc1	O=C[CH-]C([SiH3])Cc1ccc([N+](=O)[O-])cc1	2.485
O=CCC(=O)C(=O)[CH]CCO	O=CCC(=O)C(=O)[CH-]CCO	2.819
C=CC1CC([N]C(C)=O)CCC1=O	C=CC1CC([N-]C(C)=O)CCC1=O	3.046
O=C[CH]C(=O)C(=O)CCCO	O=C[CH-]C(=O)C(=O)CCCO	3.530
[O]C(=O)C1CC1C(F)F	O=C([O-])C1CC1C(F)F	3.782